Distorted molecules, computed positions (bohr), relaxed positions (bohr), forces (hartree/bohr, ±0.00018) and work on the way back, half of force times distance (hartree). Atoms in the order of the SMILES, hydrogens last

COCCC(=N)OCc1ccc(C#N)cc1

atom	x (bohr)	y (bohr)	z (bohr)	x0 (bohr)	y0 (bohr)	z0 (bohr)	Fx (hartree/bohr)	Fy (hartree/bohr)	Fz (hartree/bohr)	work (hartree)
C1	8.895	2.085	-0.999	8.684	2.213	-0.936	-0.0600	-0.0454	-0.0261	0.0026
O2	6.907	1.032	0.856	6.959	1.157	0.802	0.0553	0.0483	-0.0579	0.0060
C3	5.782	-0.984	-0.443	5.884	-1.103	-0.133	0.0587	-0.0443	0.1319	0.0261
C4	4.084	-1.831	1.743	4.089	-2.170	1.819	0.0187	-0.1577	0.0014	0.0268
C5	1.629	-0.677	2.029	1.764	-0.588	2.250	0.0471	0.0886	0.0025	0.0074
N6	1.485	1.752	1.639	1.488	1.774	1.971	-0.0407	-0.0181	0.0119	0.0017
O7	-0.052	-2.136	3.037	-0.150	-2.071	3.076	-0.0627	-0.0151	0.0003	0.0026
C8	-2.663	-0.890	3.516	-2.479	-0.797	3.623	0.1169	0.0545	0.0232	0.0145
C9	-3.946	-0.238	1.256	-4.004	-0.348	1.270	-0.0173	-0.0328	-0.0340	0.0021
C10	-4.286	2.283	0.555	-4.320	2.079	0.302	-0.0481	-0.0230	-0.0850	0.0139
C11	-5.815	2.327	-2.037	-5.744	2.473	-1.865	0.0664	0.0606	0.0894	0.0145
C12	-6.807	-0.012	-3.082	-6.852	0.418	-3.089	-0.0250	0.3467	-0.1315	0.0756
C13	-8.297	1.032	-5.228	-8.327	0.814	-5.330	-0.0764	-0.0461	-0.0923	0.0109
N14	-9.711	1.223	-7.066	-9.519	1.137	-7.136	0.0750	0.0005	0.0949	0.0039
C15	-6.770	-1.974	-1.981	-6.536	-2.025	-2.141	0.0578	-0.3373	0.0888	0.0083
C16	-4.824	-2.475	-0.100	-5.121	-2.390	0.032	-0.0535	0.1238	-0.0136	0.0123
H17	9.422	3.876	-0.166	9.425	3.931	-0.095	0.0168	-0.0048	-0.0032	-0.0002
H18	7.559	2.448	-2.809	7.756	2.671	-2.724	0.0410	-0.0026	0.0347	0.0052
H19	10.344	0.373	-1.568	10.245	0.909	-1.310	-0.0297	0.0521	0.0212	0.0182
H20	4.761	-0.723	-2.013	4.885	-0.727	-1.909	-0.0333	0.0228	-0.0644	-0.0055
H21	7.453	-2.357	-0.649	7.382	-2.477	-0.524	-0.0325	0.0072	-0.0092	0.0001
H22	3.519	-4.030	1.122	3.488	-4.050	1.238	0.0106	0.0464	0.0117	0.0001
H23	5.115	-2.542	3.711	5.080	-2.379	3.617	-0.0222	0.0347	-0.0509	0.0056
H24	3.162	2.626	1.324	3.164	2.539	1.431	0.0017	-0.0143	-0.0053	0.0003
H25	-1.896	0.782	4.550	-2.085	0.974	4.589	-0.0188	-0.0033	-0.0071	0.0013
H26	-3.444	-2.024	4.836	-3.471	-2.081	4.885	-0.0309	-0.0448	0.0320	0.0025
H27	-3.494	3.930	1.645	-3.404	3.648	1.235	-0.0125	-0.0216	-0.0193	0.0064
H28	-5.888	4.515	-2.733	-5.995	4.353	-2.620	-0.0089	-0.0671	0.0022	0.0060
H29	-7.339	-3.911	-3.084	-7.407	-3.602	-3.101	-0.0009	0.0509	0.0312	0.0076
H30	-4.703	-4.111	0.860	-4.878	-4.277	0.779	0.0075	-0.0590	0.0222	0.0033

Sum of the work: 0.2802 hartree. Energy above the relaxed shape: 0.2866 hartree

C[S@](=O)C[SiH3]

atom	x (bohr)	y (bohr)	z (bohr)	x0 (bohr)	y0 (bohr)	z0 (bohr)	Fx (hartree/bohr)	Fy (hartree/bohr)	Fz (hartree/bohr)	work (hartree)
C1	-3.154	0.279	1.980	-3.183	-0.098	1.734	0.0129	-0.4883	-0.3283	0.1322
S2	-2.332	0.795	-1.486	-2.314	0.537	-1.485	-0.0060	-0.0480	0.0156	0.0061
O3	-1.902	-1.889	-2.610	-1.887	-1.958	-2.703	-0.0086	0.0448	0.0227	-0.0027
C4	0.726	1.863	-0.817	0.800	1.769	-0.848	0.0000	-0.0231	0.0425	0.0004
Si5	2.943	-0.986	-0.484	3.165	-0.898	-0.609	0.0351	-0.0015	-0.0207	0.0051
H6	-1.800	-1.209	2.541	-1.756	-1.292	2.612	-0.0016	0.0164	0.0034	-0.0006
H7	-4.895	-1.013	1.359	-4.982	-1.084	1.660	0.0240	0.0370	0.0338	0.0027
H8	-3.269	1.540	2.764	-3.395	1.683	2.744	-0.0487	0.4237	0.2672	0.0307
H9	0.749	3.045	0.904	0.753	2.939	0.848	-0.0010	-0.0047	-0.0080	0.0005
H10	1.044	2.987	-2.357	1.295	2.978	-2.442	0.0283	0.0295	-0.0399	0.0051
H11	3.532	-2.290	-3.064	3.627	-2.062	-3.083	-0.0082	0.0123	0.0247	0.0008
H12	5.461	0.303	0.296	5.533	0.270	0.302	-0.0180	-0.0081	-0.0050	-0.0005
H13	2.554	-2.919	1.560	2.341	-2.785	1.264	-0.0082	0.0100	-0.0079	0.0027

Sum of the work: 0.1826 hartree. Energy above the relaxed shape: 0.1428 hartree

CC(=O)C1=NCCO1

atom	x (bohr)	y (bohr)	z (bohr)	x0 (bohr)	y0 (bohr)	z0 (bohr)	Fx (hartree/bohr)	Fy (hartree/bohr)	Fz (hartree/bohr)	work (hartree)
C1	4.466	1.773	0.702	4.498	1.769	0.667	0.0239	0.0162	-0.0372	0.0010
C2	2.102	2.406	-0.664	2.091	2.376	-0.698	-0.0149	0.0130	-0.0249	0.0003
O3	1.817	4.247	-2.048	1.799	4.218	-2.018	0.0040	-0.0217	0.0194	0.0006
C4	-0.026	0.525	-0.375	-0.041	0.533	-0.343	0.0020	0.0040	0.0056	0.0001
N5	0.095	-1.425	0.996	0.122	-1.442	1.020	0.0132	-0.0126	0.0205	0.0005
C6	-2.392	-2.656	1.007	-2.372	-2.654	0.896	0.0225	0.0018	-0.0785	0.0046
C7	-3.832	-1.025	-1.013	-3.867	-1.056	-1.019	-0.0376	-0.0152	0.0089	0.0009
O8	-2.204	1.027	-1.529	-2.221	1.058	-1.547	-0.0066	0.0167	-0.0135	0.0004
H9	5.175	-0.033	0.015	5.183	-0.083	0.090	-0.0019	-0.0018	0.0028	0.0001
H10	5.874	3.247	0.197	5.886	3.218	0.247	-0.0095	-0.0094	0.0078	0.0003
H11	4.169	1.654	2.650	4.147	1.666	2.691	-0.0036	-0.0027	0.0300	0.0006
H12	-3.219	-2.605	2.752	-3.212	-2.639	2.775	-0.0182	0.0007	0.0465	0.0005
H13	-2.181	-4.617	0.313	-2.163	-4.613	0.311	-0.0019	0.0094	0.0091	0.0000
H14	-4.254	-2.047	-2.801	-4.217	-2.040	-2.790	0.0066	0.0060	0.0122	0.0002
H15	-5.697	-0.300	-0.265	-5.633	-0.313	-0.285	0.0221	-0.0044	-0.0086	0.0008

Sum of the work: 0.0109 hartree. Energy above the relaxed shape: 0.0107 hartree

O[C@H](COC(F)(F)F)[C@H](O)c1ccco1

atom	x (bohr)	y (bohr)	z (bohr)	x0 (bohr)	y0 (bohr)	z0 (bohr)	Fx (hartree/bohr)	Fy (hartree/bohr)	Fz (hartree/bohr)	work (hartree)
O1	0.137	-3.733	-1.251	0.107	-3.723	-1.297	-0.0688	-0.0120	-0.0084	0.0012
C2	-0.573	-1.663	0.201	-0.597	-1.675	0.283	-0.0020	-0.0190	0.0508	0.0022
C3	-3.381	-1.939	0.691	-3.415	-1.970	0.651	-0.0174	-0.0099	-0.0048	0.0005
O4	-4.105	0.001	2.488	-4.154	-0.062	2.431	-0.0228	-0.0135	-0.0032	0.0011
C5	-6.690	0.035	3.037	-6.620	-0.009	2.982	0.0523	-0.0370	-0.0216	0.0032
F6	-7.417	-2.219	4.034	-7.429	-2.174	4.008	-0.0006	0.0183	-0.0047	0.0005
F7	-8.035	0.401	0.956	-8.062	0.408	0.950	-0.0068	0.0032	0.0051	0.0001
F8	-6.987	1.814	4.648	-7.018	1.831	4.620	-0.0162	0.0181	0.0168	0.0002
C9	0.130	0.772	-0.938	0.067	0.846	-0.976	-0.0225	0.0388	-0.0235	0.0026
O10	-0.927	0.947	-3.455	-0.929	0.912	-3.460	0.0073	-0.0050	0.0053	0.0001
C11	2.843	1.338	-0.882	2.841	1.331	-0.917	-0.0072	-0.0168	-0.0100	0.0002
C12	4.215	3.329	-0.189	4.253	3.337	-0.186	0.0291	0.0205	0.0023	0.0006
C13	6.862	2.681	-0.646	6.841	2.662	-0.617	-0.0383	-0.0236	0.0001	0.0006
C14	6.739	0.265	-1.511	6.808	0.292	-1.574	0.0551	-0.0101	-0.0180	0.0023
O15	4.373	-0.559	-1.779	4.384	-0.567	-1.771	-0.0102	-0.0048	0.0077	0.0000
H16	1.835	-3.715	-1.406	1.917	-3.690	-1.464	0.0715	-0.0007	-0.0075	0.0031
H17	0.358	-1.811	2.091	0.340	-1.789	2.122	-0.0044	0.0043	-0.0089	-0.0001
H18	-4.436	-1.674	-1.086	-4.401	-1.687	-1.132	0.0041	0.0008	0.0066	-0.0001
H19	-3.840	-3.885	1.413	-3.825	-3.837	1.405	0.0082	0.0208	-0.0030	0.0006
H20	-0.840	2.307	0.065	-0.840	2.371	0.066	0.0041	-0.0050	0.0024	-0.0002
H21	-0.582	-0.651	-4.264	-0.548	-0.701	-4.213	-0.0001	0.0020	0.0003	0.0000
H22	3.543	5.128	0.481	3.537	5.090	0.549	-0.0029	-0.0022	0.0014	0.0001
H23	8.506	3.732	-0.308	8.492	3.790	-0.266	0.0151	0.0120	0.0037	0.0003
H24	8.290	-1.065	-2.166	8.255	-0.988	-2.193	-0.0267	0.0209	0.0111	0.0011

Sum of the work: 0.0204 hartree. Energy above the relaxed shape: 0.0202 hartree